Enthalpies of isomers, calculated (gas phase, 298.15 K)

**C15H21NO3S (±0.9 kcal/mol)**

isomer,enthalpy above the lowest of these (kcal/mol)
CCOC1(/N=C/c2ccc(C(=O)OC)s2)CCCCC1,0.0
N[C@]12CC[C@H](OCC[C@H](O)c3ccccc3)[C@H]1OCS2,8.2
CO[C@H]1NC[C@@H](O)CC[C@H]1Sc1ccccc1C(C)=O,10.8

**C16H30N6OS (±0.3 kcal/mol)**

isomer,enthalpy above the lowest of these (kcal/mol)
CSC[C@](C)(C[C@@H](/N=C/C1CCC1)NC(C)(C)C)Nc1nnon1,0.0
CSC[C@](C)(C[C@H](/N=C/C1CCC1)NC(C)(C)C)Nc1nnon1,0.4
CSC[C@](C)(C[C@@H](/N=C\C1CCC1)NC(C)(C)C)Nc1nnon1,1.8
CSC[C@](C)(C[C@H](/N=C\C1CCC1)NC(C)(C)C)Nc1nnon1,2.8

**C9H7F3OS (±0.2 kcal/mol)**

isomer,enthalpy above the lowest of these (kcal/mol)
FC(F)(F)c1ccc([C@H]2O[C@H]2S)cc1,0.0
FC(F)(F)c1ccc([C@H]2O[C@@H]2S)cc1,0.0

**C7H13BrO2Si (±0.2 kcal/mol)**

isomer,enthalpy above the lowest of these (kcal/mol)
C[Si](C)(C)COC(=O)/C=C/Br,0.0
C[Si](C)(C)COC(=O)/C=C\Br,3.0

**C17H25BNO3P (±0.3 kcal/mol)**

isomer,enthalpy above the lowest of these (kcal/mol)
C#CC[P@](CB(O)O)[C@H]1C[C@@H]2CC[C@@H](C=O)[C@@H](C#C)[C@H]2C[C@H]1N,0.0
C#CC[P@](CB(O)O)[C@H]1C[C@H]2CC[C@@H](C=O)[C@@H](C#C)[C@@H]2C[C@@H]1N,1.0
C#CC[P@](CB(O)O)[C@H]1C[C@@H]2CC[C@@H](C=O)[C@@H](C#C)[C@@H]2C[C@@H]1N,2.6
C#CC[P@](CB(O)O)[C@@H]1C[C@H]2CC[C@@H](C=O)[C@H](C#C)[C@H]2C[C@@H]1N,10.3

**C11H12O3 (±0.2 kcal/mol)**

isomer,enthalpy above the lowest of these (kcal/mol)
O=C(/C=C/CCc1ccccc1)OO,0.0
O=C(/C=C\CCc1ccccc1)OO,1.6

**C13H17NO3 (±0.3 kcal/mol)**

isomer,enthalpy above the lowest of these (kcal/mol)
CO/C(CCc1ccccc1)=N/COC(C)=O,0.0
CO/C(CCc1ccccc1)=N\COC(C)=O,2.9

**C11H10N2O5S (±0.3 kcal/mol)**

isomer,enthalpy above the lowest of these (kcal/mol)
O=C(O)[C@H]1C[C@H](C(=O)Oc2cncc(/C=N/O)c2)S1,0.0
O=C(O)[C@H]1C[C@@H](C(=O)Oc2cncc(/C=N/O)c2)S1,0.7
O=C(O)[C@H]1C[C@H](C(=O)Oc2cncc(/C=N\O)c2)S1,1.8
O=C(O)[C@H]1C[C@@H](C(=O)Oc2cncc(/C=N\O)c2)S1,2.5